Calculated bond lengths and angles of C#CCC(=S)c1ccncc1 (gas phase, atoms numbered as in the SMILES, hydrogens last)

| bond | length (Å) |
| --- | --- |
| C1#C2 | 1.204 |
| C2-C3 | 1.462 |
| C3-C4 | 1.519 |
| C4=S5 | 1.626 |
| C4-C6 | 1.482 |
| C6:C7 | 1.396 |
| C7:C8 | 1.390 |
| C8:N9 | 1.333 |
| N9:C10 | 1.338 |
| C10:C11 | 1.386 |
| C11:C6 | 1.396 |

| angle | value (degrees) |
| --- | --- |
| C1-C2-C3 | 179.0 |
| C2-C3-C4 | 112.5 |
| C3-C4-S5 | 119.7 |
| C3-C4-C6 | 117.4 |
| S5-C4-C6 | 122.9 |
| C4-C6-C7 | 121.6 |
| C4-C6-C11 | 121.3 |
| C7-C6-C11 | 117.1 |
| C6-C7-C8 | 119.1 |
| C7-C8-N9 | 123.9 |
| C8-N9-C10 | 116.6 |
| N9-C10-C11 | 123.9 |
| C10-C11-C6 | 119.2 |